**Bond lengths and angles of O/N=C\OB(O)c1ccccc1F, calculated (isolated molecules, atoms numbered as in the SMILES, hydrogens last)**

bond: length (Å)
O1-N2: 1.400
N2=C3: 1.271
C3-O4: 1.350
O4-B5: 1.375
B5-O6: 1.354
B5-C7: 1.561
C7:C8: 1.403
C8:C9: 1.388
C9:C10: 1.392
C10:C11: 1.390
C11:C12: 1.381
C12-F13: 1.359
C12:C7: 1.389

angle: value (degrees)
O1-N2-C3: 111.6
N2-C3-O4: 123.4
C3-O4-B5: 121.5
O4-B5-O6: 119.0
O4-B5-C7: 115.9
O6-B5-C7: 125.2
B5-C7-C8: 120.5
B5-C7-C12: 123.5
C8-C7-C12: 116.0
C7-C8-C9: 121.5
C8-C9-C10: 119.9
C9-C10-C11: 120.3
C10-C11-C12: 118.0
C11-C12-F13: 117.1